**Conformers, computed (gas phase, atoms numbered as in the SMILES, hydrogens last, ±0.1 kcal/mol)**

CNc1cc(C(C)C)sn1

conformer: shape | relative energy (kcal/mol)
1: C1-N2-C3-C4 168°; C4-C5-C6-C7 -120° | 0.00
2: C1-N2-C3-C4 167°; C4-C5-C6-C7 62° | 0.04
3: C1-N2-C3-C4 -27°; C4-C5-C6-C7 60° | 0.81
4: C1-N2-C3-C4 -28°; C4-C5-C6-C7 -120° | 0.88

CNc1cc(C(F)F)ccn1

1: C1-N2-C3-C4 14°; C4-C5-C6-F7 -24° | 0.00
2: C1-N2-C3-C4 -169°; C4-C5-C6-F7 137° | 0.17

CNc1cc(C(N)=O)[nH]n1

1: C1-N2-C3-C4 -168°; C4-C5-C6-N7 0°; C5-C6-N7-H16 -10° | 0.00
2: C1-N2-C3-C4 -28°; C4-C5-C6-N7 -2°; C5-C6-N7-H16 -12° | 0.12
3: C1-N2-C3-C4 167°; C4-C5-C6-N7 159°; C5-C6-N7-H16 -31° | 3.45
4: C1-N2-C3-C4 30°; C4-C5-C6-N7 159°; C5-C6-N7-H16 -173° | 3.69

CNc1cc(C(N)=O)ccc1Cl

1: C1-N2-C3-C4 14°; C4-C5-C6-N7 -161°; C5-C6-N7-H18 21° | 0.00
2: C1-N2-C3-C4 -15°; C4-C5-C6-N7 20°; C5-C6-N7-H18 23° | 0.75

CNc1cc([C@H](O)N2CCC[C@H]3CCSC[C@H]32)ccc1C(=O)OC

1: C1-N2-C3-C4 1°; C4-C5-C6-O7 32°; C5-C6-O7-H31 -168°; C5-C6-N8-C9 51°; C19-C20-C21-O22 179°; C6 on N8 axial; C13 on C12 equatorial; C16 on C17 axial; C11 on C12 axial; N8 on C17 equatorial; hydrogen bond N2-H···O22 1.88 Å | 0.00
2: C1-N2-C3-C4 -4°; C4-C5-C6-O7 174°; C5-C6-O7-H31 166°; C5-C6-N8-C9 -161°; C19-C20-C21-O22 179°; C6 on N8 axial; C13 on C12 equatorial; C16 on C17 axial; C11 on C12 axial; N8 on C17 equatorial; hydrogen bond N2-H···O22 1.89 Å | 0.00
3: C1-N2-C3-C4 2°; C4-C5-C6-O7 -109°; C5-C6-O7-H31 -60°; C5-C6-N8-C9 -52°; C19-C20-C21-O22 179°; C6 on N8 axial; C13 on C12 equatorial; C16 on C17 axial; C11 on C12 axial; N8 on C17 equatorial; hydrogen bond N2-H···O22 1.88 Å | 0.50
4: C1-N2-C3-C4 0°; C4-C5-C6-O7 73°; C5-C6-O7-H31 -59°; C5-C6-N8-C9 -54°; C19-C20-C21-O22 180°; hydrogen bond N2-H···O22 1.88 Å | 4.67
5: C1-N2-C3-C4 8°; C4-C5-C6-O7 156°; C5-C6-O7-H31 -45°; C5-C6-N8-C9 70°; C19-C20-C21-O22 4° | 5.14

CNc1cc([C@H](O)N2CCC[C@H]3CCSC[C@@H]32)ccc1C(=O)OC

1: C1-N2-C3-C4 -1°; C4-C5-C6-O7 -15°; C5-C6-O7-H31 -60°; C5-C6-N8-C9 62°; C19-C20-C21-O22 -180°; C6 on N8 equatorial; C13 on C12 equatorial; C16 on C17 equatorial; C11 on C12 equatorial; N8 on C17 equatorial; hydrogen bond N2-H···O22 1.88 Å | 0.00
2: C1-N2-C3-C4 -6°; C4-C5-C6-O7 -175°; C5-C6-O7-H31 61°; C5-C6-N8-C9 58°; C19-C20-C21-O22 -2°; C6 on N8 equatorial; C13 on C12 equatorial; C16 on C17 equatorial; C11 on C12 equatorial; N8 on C17 equatorial | 4.02
3: C1-N2-C3-C4 0°; C4-C5-C6-O7 159°; C5-C6-O7-H31 -47°; C5-C6-N8-C9 66°; C19-C20-C21-O22 180°; hydrogen bond N2-H···O22 1.89 Å | 5.33
4: C1-N2-C3-C4 9°; C4-C5-C6-O7 166°; C5-C6-O7-H31 167°; C5-C6-N8-C9 63°; C19-C20-C21-O22 3° | 8.66